**Bond dissociation enthalpies, calculated (isolated molecules, 298.15 K, machine-learned potential, ±0.5 kcal/mol)**

N#CC1CCC(CO)C1:

| bond | radicals formed | bond dissociation enthalpy (kcal/mol) |
| --- | --- | --- |
| C-C | N#CC1C[CH]CC1 + [CH2]O | 84.2 |
| C-H | N#C[C]1CCC(CO)C1 + [H] | 88.8 |
| C-O | [CH2]C1CCC(C#N)C1 + [OH] | 95.2 |
| C-H | N#CC1CCC([CH]O)C1 + [H] | 95.5 |
| C-H | N#CC1CC[C](CO)C1 + [H] | 96.6 |
| C-H | N#CC1C[CH]C(CO)C1 + [H] | 97.4 |
| C-H | N#CC1[CH]C(CO)CC1 + [H] | 98.9 |
| C-H | N#CC1[CH]CC(CO)C1 + [H] | 98.9 |
| O-H | N#CC1CCC(C[O])C1 + [H] | 105.2 |
| C-C | [C]#N + OCC1C[CH]CC1 | 118.7 |

O=S(=O)(c1ccon1)C12CCCCC1CCNC2:

| bond | radicals formed | bond dissociation enthalpy (kcal/mol) |
| --- | --- | --- |
| C-S | O=[S](=O)c1ccon1 + C1CCC2CCNC[C]2C1 | 71.4 |
| C-S | O=[S](=O)C12CCCCC1CCNC2 + [c]1ccon1 | 76.0 |
| C-H | O=S(=O)(c1ccon1)C12[CH]NCCC1CCCC2 + [H] | 90.1 |
| C-H | O=S(=O)(c1ccon1)C12CCCC[C]1CCNC2 + [H] | 91.7 |
| C-H | O=S(=O)(c1ccon1)C12CCCCC1C[CH]NC2 + [H] | 93.6 |
| N-H | O=S(=O)(c1ccon1)C12CCCCC1CC[N]C2 + [H] | 95.5 |
| C-H | O=S(=O)(c1ccon1)C12[CH]CCCC1CCNC2 + [H] | 96.7 |
| C-H | O=S(=O)(c1ccon1)C12CCC[CH]C1CCNC2 + [H] | 97.7 |
| C-H | O=S(=O)(c1ccon1)C12CC[CH]CC1CCNC2 + [H] | 98.1 |
| C-H | O=S(=O)(c1ccon1)C12C[CH]CCC1CCNC2 + [H] | 98.4 |
| C-H | O=S(=O)(c1ccon1)C12CCCCC1[CH]CNC2 + [H] | 98.8 |
| C-H | O=S(=O)(c1c[c]on1)C12CCCCC1CCNC2 + [H] | 118.2 |
| C-H | O=S(=O)(c1[c]con1)C12CCCCC1CCNC2 + [H] | 123.6 |

CSCC=CC(N)=O:

| bond | radicals formed | bond dissociation enthalpy (kcal/mol) |
| --- | --- | --- |
| C-S | C[S] + [CH2]C=CC(N)=O | 57.2 |
| C-S | [CH3] + NC(=O)C=CC[S] | 74.7 |
| C-H | CS[CH]C=CC(N)=O + [H] | 79.3 |
| C-H | [CH2]SCC=CC(N)=O + [H] | 94.2 |
| C-C | [CH2]SC + [CH]=CC(N)=O | 94.4 |
| C-N | CSCC=C[C]=O + [NH2] | 97.7 |
| C-C | [CH]=CCSC + N[C]=O | 99.6 |
| C-H | CSC[C]=CC(N)=O + [H] | 108.4 |
| C-H | CSCC=[C]C(N)=O + [H] | 109.3 |
| N-H | CSCC=CC([NH])=O + [H] | 111.1 |

CC(C)c1ccc(N)nc1:

| bond | radicals formed | bond dissociation enthalpy (kcal/mol) |
| --- | --- | --- |
| C-C | [CH3] + C[CH]c1ccc(N)nc1 | 76.4 |
| C-H | C[C](C)c1ccc(N)nc1 + [H] | 86.9 |
| N-H | CC(C)c1ccc([NH])nc1 + [H] | 93.8 |
| C-H | [CH2]C(C)c1ccc(N)nc1 + [H] | 101.6 |
| C-C | C[CH]C + Nc1cc[c]cn1 | 102.3 |
| C-N | CC(C)c1cc[c]nc1 + [NH2] | 104.6 |
| C-H | CC(C)c1[c]nc(N)cc1 + [H] | 106.8 |
| C-H | CC(C)c1[c]cc(N)nc1 + [H] | 111.4 |
| C-H | CC(C)c1c[c]c(N)nc1 + [H] | 112.5 |

Clc1cccnc1C1CC1:

| bond | radicals formed | bond dissociation enthalpy (kcal/mol) |
| --- | --- | --- |
| C-Cl | [Cl] + [c]1cccnc1C1CC1 | 96.0 |
| C-H | Clc1cccnc1[C]1CC1 + [H] | 101.0 |
| C-H | Clc1cc[c]nc1C1CC1 + [H] | 107.6 |
| C-H | Clc1cccnc1C1[CH]C1 + [H] | 109.0 |
| C-C | Clc1[c]nccc1 + [CH]1CC1 | 111.8 |
| C-H | Clc1[c]ccnc1C1CC1 + [H] | 113.7 |
| C-H | Clc1c[c]cnc1C1CC1 + [H] | 113.7 |

O=CCC(=O)OCC(F)(F)F:

| bond | radicals formed | bond dissociation enthalpy (kcal/mol) |
| --- | --- | --- |
| C-C | [CH]=O + [CH2]C(=O)OCC(F)(F)F | 77.4 |
| C-C | [CH2]C=O + O=[C]OCC(F)(F)F | 85.6 |
| C-O | [O]C(=O)CC=O + [CH2]C(F)(F)F | 88.9 |
| C-H | O=[C]CC(=O)OCC(F)(F)F + [H] | 89.9 |
| C-H | O=C[CH]C(=O)OCC(F)(F)F + [H] | 91.1 |
| C-C | [CH2]OC(=O)CC=O + F[C](F)F | 96.2 |
| C-O | O=[C]CC=O + [O]CC(F)(F)F | 99.6 |
| C-H | O=CCC(=O)O[CH]C(F)(F)F + [H] | 100.4 |
| C-F | O=CCC(=O)OC[C](F)F + [F] | 126.8 |

COS(=O)(=O)c1cccc(O)c1:

| bond | radicals formed | bond dissociation enthalpy (kcal/mol) |
| --- | --- | --- |
| O-S | C[O] + O=[S](=O)c1cccc(O)c1 | 80.3 |
| C-O | [CH3] + [O]S(=O)(=O)c1cccc(O)c1 | 86.8 |
| C-S | CO[S](=O)=O + Oc1c[c]ccc1 | 88.7 |
| O-H | COS(=O)(=O)c1cccc([O])c1 + [H] | 89.8 |
| C-H | [CH2]OS(=O)(=O)c1cccc(O)c1 + [H] | 100.6 |
| C-O | COS(=O)(=O)c1c[c]ccc1 + [OH] | 112.0 |
| C-H | COS(=O)(=O)c1c[c]cc(O)c1 + [H] | 113.3 |
| C-H | COS(=O)(=O)c1cc[c]c(O)c1 + [H] | 114.0 |
| C-H | COS(=O)(=O)c1[c]c(O)ccc1 + [H] | 115.5 |
| C-H | COS(=O)(=O)c1[c]ccc(O)c1 + [H] | 115.9 |